A distorted molecule: calculated positions (Å), relaxed positions (Å), forces (eV/Å, ±0.009) and work on the way back, half of force times distance (eV); atoms in the order of the SMILES, hydrogens last

**NC[C@H](CO)C(F)(F)F**

atom x y z x0 y0 z0 Fx Fy Fz work
N1 -1.957 -0.509 -0.057 -1.982 -0.458 -0.148 -3.686 0.600 -3.492 0.220
C2 -0.928 0.405 -0.625 -0.885 0.388 -0.633 1.506 -1.801 -1.623 0.054
C3 0.424 -0.272 -0.141 0.458 -0.189 -0.184 2.194 2.283 -5.471 0.250
C4 0.641 -0.281 1.226 0.580 -0.253 1.341 -5.888 2.512 5.706 0.543
O5 -0.257 -1.209 1.869 -0.232 -1.268 1.885 3.635 -1.049 1.615 0.089
C6 1.705 0.560 -0.730 1.587 0.617 -0.780 -4.154 -0.171 -2.859 0.312
F7 1.486 0.605 -2.223 1.526 0.648 -2.120 1.394 -0.508 3.248 0.184
F8 2.856 -0.019 -0.421 2.783 0.113 -0.459 -0.587 1.334 -0.614 0.121
F9 1.578 1.877 -0.422 1.569 1.890 -0.359 1.321 -1.472 0.230 -0.008
H10 -1.978 -1.397 -0.656 -2.031 -1.309 -0.693 0.236 1.474 1.072 0.039
H11 -2.937 -0.041 -0.395 -2.866 0.016 -0.270 2.728 -1.492 1.368 0.140
H12 -1.085 1.373 -0.191 -1.003 1.375 -0.187 0.316 0.379 0.458 0.014
H13 -0.886 0.584 -1.798 -0.893 0.512 -1.718 -0.340 -0.753 2.337 0.122
H14 0.661 -1.299 -0.473 0.575 -1.203 -0.576 -0.829 0.326 -0.557 0.080
H15 0.264 0.715 1.739 0.328 0.727 1.759 1.427 -1.169 -1.228 0.026
H16 1.580 -0.472 1.512 1.604 -0.485 1.623 3.378 -0.919 1.143 0.110
H17 -1.061 -1.155 1.439 -1.115 -1.121 1.517 -2.651 0.429 -1.333 0.027

Sum of the work: 2.323 eV. Energy above the relaxed shape: 2.394 eV